## Conformers of CC#CC[C@@H](Cl)CCl, computed (isolated molecules, atoms numbered as in the SMILES, hydrogens last, machine-learned potential, ±0.1 kcal/mol)

conformer: shape, ΔE (kcal/mol)
1: C3-C4-C5-Cl6 -66°; C4-C5-C7-Cl8 64°, 0.00
2: C3-C4-C5-Cl6 175°; C4-C5-C7-Cl8 -58°, 0.55
3: C3-C4-C5-Cl6 67°; C4-C5-C7-Cl8 67°, 0.73
4: C3-C4-C5-Cl6 -67°; C4-C5-C7-Cl8 170°, 1.82
5: C3-C4-C5-Cl6 -67°; C4-C5-C7-Cl8 169°, 1.84

16
CC#CC[C@@H](Cl)CCl conformer 1, 0.00 kcal/mol
C -1.70 -2.56 0.43
C -0.88 -1.37 0.65
C -0.21 -0.39 0.85
C 0.61 0.81 1.05
C 1.36 1.24 -0.20
Cl 2.58 0.01 -0.65
C 0.48 1.44 -1.42
Cl -0.66 2.78 -1.13
H -1.10 -3.46 0.56
H -2.11 -2.56 -0.58
H -2.53 -2.59 1.14
H -0.03 1.64 1.35
H 1.33 0.64 1.85
H 1.92 2.15 0.00
H -0.11 0.54 -1.61
H 1.07 1.69 -2.29

16
CC#CC[C@@H](Cl)CCl conformer 2, 0.55 kcal/mol
C 0.09 -2.85 1.32
C -0.31 -1.67 0.55
C -0.66 -0.71 -0.08
C -1.03 0.48 -0.86
C 0.20 1.34 -1.15
Cl -0.28 2.70 -2.21
C 0.90 1.85 0.08
Cl -0.16 2.81 1.14
H -0.75 -3.22 1.91
H 0.90 -2.60 2.00
H 0.42 -3.64 0.66
H -1.48 0.18 -1.81
H -1.76 1.08 -0.32
H 0.92 0.76 -1.72
H 1.25 1.01 0.67
H 1.74 2.49 -0.19

16
CC#CC[C@@H](Cl)CCl conformer 3, 0.73 kcal/mol
C 3.29 1.27 -0.10
C 1.88 0.96 0.10
C 0.71 0.70 0.27
C -0.70 0.37 0.46
C -1.09 -0.94 -0.21
Cl -0.28 -2.31 0.61
C -2.58 -1.22 -0.15
Cl -3.47 -0.03 -1.14
H 3.44 1.76 -1.07
H 3.89 0.37 -0.08
H 3.65 1.94 0.67
H -0.93 0.30 1.52
H -1.32 1.16 0.03
H -0.75 -0.96 -1.24
H -2.94 -1.14 0.87
H -2.80 -2.20 -0.55

16
CC#CC[C@@H](Cl)CCl conformer 4, 1.82 kcal/mol
C 2.67 0.50 1.53
C 1.66 0.42 0.48
C 0.83 0.34 -0.39
C -0.19 0.24 -1.43
C -1.38 -0.63 -1.03
Cl -0.87 -2.33 -0.89
C -2.00 -0.16 0.26
Cl -3.55 -0.97 0.59
H 3.60 0.92 1.14
H 2.89 -0.49 1.93
H 2.33 1.13 2.35
H -0.57 1.24 -1.66
H 0.24 -0.16 -2.34
H -2.12 -0.61 -1.83
H -1.34 -0.35 1.10
H -2.21 0.91 0.20